A distorted molecule, calculated positions (Å) and forces (eV/Å, ±0.009). Atoms in the order of the SMILES, hydrogens last

C[C@@H](CC[N+](=O)[O-])OS(=O)(=O)O:

Energy above the relaxed shape: 6.40 eV

atom x y z Fx Fy Fz
C1 -1.22 -1.23 -1.64 5.67 -2.25 -5.50
C2 -0.48 -0.66 -0.56 -1.79 1.41 6.72
C3 0.96 -0.95 -0.24 -0.26 -2.09 -1.15
C4 1.64 -0.53 1.03 -3.46 5.87 -7.17
N5 2.09 1.09 0.80 -2.80 -14.24 0.61
O6 2.74 1.28 -0.04 8.68 2.55 -11.26
O7 1.67 1.76 1.54 -6.17 10.54 11.19
O8 -0.46 0.83 -0.51 -2.01 -1.22 -2.13
S9 -1.72 1.50 0.18 -1.05 4.99 -0.67
O10 -1.62 2.92 -0.19 0.44 -2.71 0.95
O11 -3.14 1.05 0.04 4.66 -0.91 0.97
O12 -1.06 1.24 1.60 -6.70 -2.86 -0.19
H13 -2.23 -1.07 -1.76 -2.24 1.57 -0.32
H14 -1.18 -2.36 -1.67 0.48 1.05 0.45
H15 -0.38 -0.92 -2.67 -3.21 -0.82 2.24
H16 -1.18 -1.00 0.38 1.92 0.94 -1.49
H17 0.94 -2.02 -0.18 0.33 -1.11 -0.15
H18 1.51 -0.75 -1.15 0.66 0.34 -0.03
H19 1.03 -0.46 1.76 -3.96 0.22 5.11
H20 2.46 -0.95 1.21 6.95 -3.85 1.31
H21 -0.31 1.63 1.91 3.86 2.59 0.52